# Calculated geometry and vibrations (isolated molecules, Å, at the energy minimum)

## CC(C)[C@H]1[C@H](C)[C@H]1S(=O)(=O)NP(C)C, C9H20NO2PS

34
CC(C)[C@H]1[C@H](C)[C@H]1S(=O)(=O)NP(C)C C9H20NO2PS
H -0.7591 0.6593 -0.9875
H -0.3438 0.8904 4.6154
O 1.8672 -0.9119 0.7068
H 0.3673 -3.4059 -2.3287
C -1.4166 -0.7759 2.6985
C -0.6086 1.0451 1.1993
H 0.7493 -3.5451 -4.0660
H 0.2367 2.1590 3.5332
C -0.6092 -0.9104 -3.4148
C -0.3982 0.3444 2.5212
P 1.1730 -1.3094 -3.3232
H 0.3885 3.9158 0.5618
H -1.1708 -1.3298 -2.5809
H 2.0547 -3.5099 -2.8793
C 0.2596 3.1091 -0.1592
H 1.4722 1.6081 0.9199
H -0.9891 -1.3351 -4.3446
C -0.5026 1.3661 3.6482
N 1.5924 -0.7512 -1.7402
H -1.3273 -1.5187 1.9071
H 0.9526 3.2765 -0.9833
H -1.4930 1.8259 3.6604
H -0.7550 3.1724 -0.5532
S 0.8469 -0.9230 -0.2946
C 1.0650 -3.1202 -3.1119
O -0.0568 -2.0247 -0.4115
H -1.5898 1.5037 1.1086
C 0.4912 1.7721 0.4889
H 2.4611 -0.2461 -1.6597
H -1.2766 -1.2762 3.6565
H -0.7475 0.1690 -3.4597
H -2.4321 -0.3737 2.6769
H 0.6028 -0.0866 2.5300
C -0.1047 0.5370 -0.1344

Vibrational wavenumbers, cm⁻¹: 28, 43, 62, 70, 115, 131, 165, 169, 192, 198, 217, 223, 231, 237, 244, 256, 278, 287, 310, 344, 368, 403, 410, 428, 451, 513, 533, 644, 683, 722, 736, 777, 809, 837, 860, 881, 903, 912, 926, 940, 966, 973, 980, 981, 1032, 1072, 1109, 1132, 1146, 1161, 1183, 1198, 1218, 1240, 1290, 1314, 1319, 1325, 1329, 1365, 1390, 1405, 1414, 1423, 1424, 1457, 1472, 1476, 1482, 1490, 1494, 1498, 1499, 1510, 1513, 1520, 3024, 3026, 3033, 3034, 3038, 3077, 3096, 3104, 3108, 3111, 3112, 3115, 3122, 3122, 3124, 3133, 3152, 3152, 3174, 3604
Zero-point energy: 758 kJ/mol
Entropy at 298.15 K (vibrations below 60 cm^-1 counted as 60): 561.3 J/(mol K)
Rotational constants (GHz): 1.002, 0.328, 0.291

## CC(C)[C@H]1[C@@H](C)[C@H]1S(=O)(=O)NP(C)C, C9H20NO2PS

34
CC(C)[C@H]1[C@@H](C)[C@H]1S(=O)(=O)NP(C)C C9H20NO2PS
H 0.1038 -3.6426 0.7549
H 3.1764 -3.2546 1.1555
H 2.5425 0.6099 0.1220
H 0.6006 0.8460 2.5079
H -4.0184 2.5858 -0.2329
H -1.2206 0.2405 1.0467
C 0.9335 0.4310 1.5645
C -2.7196 2.1636 -2.9100
C 0.5854 -1.0160 1.3457
C 0.6773 -3.1057 -0.0040
C -3.0390 2.1156 -0.1402
S -0.2540 0.3206 -1.0714
H 1.3286 -3.8240 -0.5017
O 1.0335 0.0416 -1.6249
H -2.8747 1.0899 -2.8372
H 1.9839 -3.0806 2.4428
H 0.3642 2.4449 -1.2344
H -0.0210 -2.7108 -0.7410
H -3.1509 1.0398 -0.2715
H -2.6536 2.3373 0.8540
H 0.0361 -1.4839 2.1565
C -0.2252 0.0645 0.6619
H 2.0947 2.1168 0.9152
H -3.6757 2.6692 -3.0538
N -0.5020 1.9282 -1.2391
P -1.9500 2.8594 -1.4074
H 2.0384 -1.4733 -0.1534
H 3.0042 0.9013 1.8020
C 2.2169 1.0430 1.0622
O -1.4204 -0.3434 -1.5624
H 3.0967 -1.7571 2.0878
C 2.4993 -2.5508 1.6391
H -2.0878 2.3842 -3.7687
C 1.4967 -1.9905 0.6355

Vibrational wavenumbers, cm⁻¹: 25, 46, 62, 78, 111, 134, 165, 185, 190, 202, 216, 229, 235, 238, 244, 257, 271, 307, 308, 341, 374, 401, 406, 446, 504, 534, 578, 648, 681, 722, 722, 769, 777, 800, 837, 881, 904, 911, 926, 938, 961, 968, 980, 985, 1011, 1061, 1107, 1135, 1149, 1165, 1184, 1197, 1216, 1269, 1314, 1318, 1323, 1328, 1344, 1360, 1398, 1405, 1419, 1424, 1429, 1457, 1459, 1471, 1477, 1490, 1493, 1498, 1505, 1512, 1515, 1520, 3025, 3027, 3032, 3038, 3042, 3090, 3097, 3103, 3112, 3114, 3119, 3122, 3124, 3127, 3132, 3142, 3152, 3164, 3176, 3598
Zero-point energy: 760 kJ/mol
Entropy at 298.15 K (vibrations below 60 cm^-1 counted as 60): 557.6 J/(mol K)
Rotational constants (GHz): 1.143, 0.322, 0.300

## CC(C)[C@H]1[C@@H](C)CCC[C@H]1Oc1ccccn1, C15H23NO

40
CC(C)[C@H]1[C@@H](C)CCC[C@H]1Oc1ccccn1 C15H23NO
H -2.3548 2.3574 -0.2201
H -1.2085 -0.7883 2.5406
C -0.3481 0.0775 0.8040
C -0.3183 -2.0709 -1.6733
H 0.7225 -2.5170 0.9305
C -0.2211 -2.3582 1.4563
H -2.3245 -2.5282 1.0989
C -1.4341 -0.2424 -0.2233
H 4.7638 2.9772 1.9218
C -2.6240 0.5123 -2.3227
H 5.1022 1.6134 -0.1608
C 3.9729 2.3628 1.5198
H -0.3813 -1.4699 -2.5797
C 3.1162 0.8310 -0.1087
C -1.5001 2.2082 -0.8843
H -3.5683 0.5632 -1.7753
H -2.6543 1.2686 -3.1071
H 3.1968 0.2249 -0.9985
H -2.3752 -0.1014 0.3274
H 0.5424 -0.6686 2.5971
O 0.9154 0.0934 0.1039
H -2.5683 -0.4622 -2.8048
C -1.3958 -2.6503 0.5319
H -0.2280 -3.0440 2.3045
C 1.9079 0.8507 0.6064
H -1.3680 -3.6867 0.1888
N 1.7138 1.5615 1.7025
C -0.2971 -0.9211 1.9496
C 2.7428 2.3069 2.1422
H -0.4118 -3.1183 -1.9641
C -1.4480 0.7662 -1.3839
C -1.4267 -1.7165 -0.6821
H -1.6106 2.8932 -1.7250
H 2.5524 2.8780 3.0414
H -0.5211 0.6446 -1.9487
H -0.5122 1.0704 1.2151
H 0.6708 -1.9197 -1.2478
H -2.3780 -1.8912 -1.1903
H -0.5983 2.4934 -0.3445
C 4.1566 1.6002 0.3623

Vibrational wavenumbers, cm⁻¹: 33, 46, 63, 97, 116, 140, 162, 196, 210, 231, 240, 255, 280, 300, 333, 345, 401, 417, 419, 434, 451, 484, 531, 543, 587, 626, 628, 731, 749, 768, 794, 831, 848, 879, 880, 884, 895, 932, 941, 976, 978, 980, 993, 1004, 1004, 1005, 1016, 1055, 1063, 1089, 1102, 1117, 1123, 1151, 1158, 1159, 1182, 1201, 1210, 1250, 1275, 1287, 1302, 1315, 1332, 1344, 1346, 1359, 1364, 1375, 1379, 1386, 1395, 1402, 1408, 1418, 1423, 1424, 1470, 1484, 1490, 1493, 1501, 1504, 1506, 1510, 1511, 1520, 1525, 1619, 1648, 2975, 3010, 3023, 3026, 3026, 3036, 3040, 3042, 3051, 3064, 3085, 3094, 3096, 3101, 3106, 3107, 3118, 3119, 3138, 3177, 3193, 3213, 3220
Zero-point energy: 938 kJ/mol
Entropy at 298.15 K (vibrations below 60 cm^-1 counted as 60): 531.6 J/(mol K)
Rotational constants (GHz): 0.751, 0.319, 0.277

## CC(C)[C@H]1[C@H](CC(=O)C2CCCC2)C[C@H]2CSCC[C@]21O, C18H30O2S

51
CC(C)[C@H]1[C@H](CC(=O)C2CCCC2)C[C@H]2CSCC[C@]21O C18H30O2S
H 1.2926 -1.7696 0.0664
H -1.5781 -2.0985 0.9807
H -0.4012 -2.4988 -1.8019
H 2.9124 -0.3874 3.9298
H -1.2281 -4.4797 0.3787
C 1.6995 -0.0858 2.1776
C 0.2024 -1.1840 4.5619
C -0.9547 3.8346 -3.7169
C -0.3778 -3.8352 0.6035
C 0.9181 -1.4083 2.1283
H 0.0188 1.2505 2.1352
C -1.2057 -2.2404 -1.1095
C -0.9184 1.9654 -2.1788
H 0.4487 -4.1389 -0.0431
C 2.1843 0.3339 3.5562
H -1.4746 4.7198 -4.0794
H -1.5490 -1.2337 -1.3465
H -0.0676 -4.0090 1.6301
H -0.9475 4.0490 -1.5316
H 1.3251 1.7611 1.0762
C 0.7871 0.8909 1.4510
H 0.9549 -1.9077 4.8736
H -2.3339 2.4900 -4.6739
H -2.0329 -2.9250 -1.2971
C -1.3798 3.4237 -2.3091
H -2.4669 3.4701 -2.2281
H -0.6469 -1.2607 5.2390
C 0.4101 1.8266 -1.4636
H -0.6914 -2.4377 3.0732
C 0.1704 0.0572 0.3045
H -0.7888 2.5752 -5.5170
C -0.2345 -1.4483 3.1288
H -0.9076 0.2322 0.2519
H -0.9928 -0.7175 2.8432
H -1.6514 1.3546 -1.6482
H 2.4973 -2.5214 1.8713
H 2.6693 1.3088 3.5082
H 0.4831 -0.2835 -1.8127
O 1.7447 -2.5186 2.4687
S 0.8577 0.4851 4.7715
H 2.5945 -0.2445 1.5586
C -0.7474 1.4424 -3.6411
C 0.8000 0.4269 -1.0483
C 0.4284 -1.4324 0.6581
H 0.3088 1.2577 -3.8499
H 0.1173 4.0404 -3.7284
H -1.2759 0.5049 -3.8054
C -0.7366 -2.3752 0.3380
H 1.8868 0.3836 -0.9590
C -1.2548 2.5810 -4.5331
O 1.1323 2.7765 -1.2417

Vibrational wavenumbers, cm⁻¹: 22, 27, 38, 55, 72, 91, 97, 114, 154, 160, 197, 206, 211, 245, 245, 256, 272, 284, 290, 310, 313, 324, 335, 386, 400, 419, 442, 462, 479, 528, 545, 556, 597, 617, 652, 662, 695, 728, 741, 750, 758, 814, 839, 865, 876, 887, 896, 925, 930, 932, 938, 944, 948, 958, 964, 975, 1000, 1028, 1035, 1038, 1054, 1060, 1065, 1072, 1088, 1114, 1124, 1129, 1145, 1149, 1158, 1164, 1191, 1200, 1205, 1215, 1229, 1230, 1242, 1259, 1262, 1270, 1288, 1293, 1301, 1309, 1318, 1324, 1328, 1336, 1342, 1349, 1349, 1355, 1356, 1363, 1374, 1390, 1392, 1396, 1405, 1425, 1435, 1463, 1470, 1476, 1483, 1484, 1496, 1496, 1498, 1498, 1513, 1517, 1518, 1520, 1758, 2958, 2968, 3022, 3025, 3030, 3031, 3038, 3041, 3045, 3046, 3047, 3050, 3051, 3059, 3060, 3064, 3094, 3095, 3098, 3100, 3103, 3105, 3106, 3110, 3112, 3112, 3118, 3125, 3144, 3815
Zero-point energy: 1200 kJ/mol
Entropy at 298.15 K (vibrations below 60 cm^-1 counted as 60): 629.7 J/(mol K)
Rotational constants (GHz): 0.479, 0.155, 0.129

## CC(C)[C@H]1[C@H](CC(=O)C2CCCC2)C[C@H]2CSCC[C@@]21O, C18H30O2S

51
CC(C)[C@H]1[C@H](CC(=O)C2CCCC2)C[C@H]2CSCC[C@@]21O C18H30O2S
H -2.1166 -2.4117 1.1244
C 0.1362 4.7050 -1.7455
H -0.6491 -4.3067 1.5880
H 2.2796 1.0384 3.0058
C 0.7825 3.3374 -1.9455
H 1.5931 3.4122 -2.6719
C -1.3426 3.4727 -3.1824
C -0.7067 4.8587 -3.0075
S 3.3663 -1.0357 3.2220
H -1.8795 -4.8049 0.4334
C -1.0164 -4.1540 0.5767
C -0.3313 0.3461 -1.0977
C 1.1724 -0.3075 1.7284
H 0.7553 0.4530 -1.1851
O -0.2790 -1.9778 2.7593
H 1.9974 -2.9164 3.8431
H -1.4465 -2.8575 -1.8229
H 0.8664 5.5013 -1.6084
H 0.4345 -1.9547 -0.4378
H -0.5136 4.6801 -0.8686
C -0.0505 0.5360 1.4044
C -0.2402 -1.7181 0.3953
H -0.6231 -0.3250 -1.9134
H -0.7129 0.5787 2.2685
H 1.2012 2.9167 -1.0298
H 1.8926 -0.2201 0.9073
C -2.1269 -2.5930 -1.0092
H 2.4110 -2.5659 0.8300
C 1.9049 0.0151 3.0140
H 1.2453 -0.0740 3.8810
H -1.5370 3.2316 -4.2256
C -0.9782 1.6814 -1.3997
O -1.9102 2.1019 -0.7477
C 0.6224 -1.7425 1.6733
H 0.1961 -1.8630 3.5848
H -0.0534 5.0871 -3.8524
H 3.4261 -3.3590 2.9370
C -1.4158 -2.7022 0.3383
C -0.7148 -0.2396 0.2523
C -0.3624 2.4699 -2.5393
C 1.7667 -2.7529 1.6914
H -2.2872 3.4292 -2.6423
H -1.7980 -0.1841 0.3488
C 2.5966 -2.6540 2.9683
H -1.4482 5.6523 -2.9377
H -2.5076 -1.5899 -1.1970
H -0.2454 -4.4696 -0.1305
H -2.9722 -3.2799 -1.0491
H 0.2004 1.5607 1.1267
H 1.3768 -3.7660 1.6064
H 0.0417 1.7603 -3.2620

Vibrational wavenumbers, cm⁻¹: 16, 26, 36, 54, 70, 81, 91, 113, 146, 183, 191, 201, 228, 238, 258, 270, 277, 281, 296, 302, 315, 320, 333, 364, 377, 416, 433, 441, 492, 503, 536, 566, 581, 627, 644, 662, 674, 691, 761, 782, 807, 824, 839, 870, 874, 887, 892, 914, 926, 932, 935, 944, 947, 956, 965, 976, 987, 1012, 1031, 1034, 1047, 1057, 1063, 1078, 1095, 1103, 1118, 1123, 1144, 1154, 1158, 1168, 1171, 1188, 1196, 1202, 1219, 1232, 1249, 1251, 1264, 1265, 1269, 1289, 1292, 1305, 1316, 1323, 1336, 1339, 1345, 1349, 1354, 1357, 1357, 1368, 1378, 1385, 1399, 1401, 1404, 1411, 1419, 1454, 1477, 1483, 1489, 1490, 1494, 1495, 1496, 1499, 1506, 1510, 1517, 1529, 1764, 2989, 3011, 3014, 3021, 3024, 3030, 3035, 3039, 3042, 3047, 3048, 3049, 3051, 3054, 3063, 3070, 3087, 3088, 3091, 3096, 3098, 3103, 3103, 3104, 3109, 3113, 3115, 3122, 3137, 3836
Zero-point energy: 1198 kJ/mol
Entropy at 298.15 K (vibrations below 60 cm^-1 counted as 60): 632.1 J/(mol K)
Rotational constants (GHz): 0.436, 0.157, 0.125

## CC(C)[C@H]1[C@H](CC(=O)C2CCCC2)C[C@@H]2CSCC[C@]21O, C18H30O2S

51
CC(C)[C@H]1[C@H](CC(=O)C2CCCC2)C[C@@H]2CSCC[C@]21O C18H30O2S
C 2.1449 -1.3697 -4.1908
H 3.6388 0.1338 -4.7718
H 1.0367 -2.4843 -2.6518
H -0.4937 1.3560 -0.8771
H 1.4200 -0.8303 3.1401
H -4.3177 -0.5057 -0.4650
H -0.3876 -1.5274 1.6775
C -0.2724 0.6033 1.3843
H -1.2770 -0.7402 -1.0997
H 2.6692 -3.0630 -2.9601
C -1.1514 -0.0949 3.7360
H -1.0722 -1.1698 3.5680
H 1.3508 -0.6217 -4.2233
C -3.6830 0.3655 -0.3034
H 2.0474 0.7826 2.7783
H -2.1762 0.2004 3.5231
H 3.2470 -1.7824 -1.1033
O -1.2273 1.8410 -0.4739
C 3.5082 -0.1957 -2.6065
C -0.2493 -0.8535 0.8292
C 1.2792 0.2365 3.3271
H -3.9659 3.6270 1.4121
H -3.1722 3.2815 -0.1284
O 0.9515 0.4239 -1.5068
H 3.0350 0.7832 -2.5421
H 1.4405 0.4024 4.3924
H 4.2953 -1.4073 -4.2261
C -0.1228 0.6822 2.9159
H 2.0575 -1.9993 -5.0749
C -2.2390 2.3326 1.5715
H 1.8884 -1.2050 0.8743
H -0.2191 1.7388 3.1806
C 1.4984 -0.5753 -1.0786
H -3.3802 0.7634 -1.2713
H -1.8921 -2.0161 -0.0479
H 4.5132 -0.1133 -2.1974
C -1.4982 -0.9991 -0.0623
C 1.0526 -1.2943 0.1715
C -2.4663 0.0200 0.5286
H -2.8083 -0.3463 1.5012
C 2.6545 -1.2119 -1.8182
C 2.0523 -2.1664 -2.8920
H -1.5326 3.1542 1.7149
H 1.0093 -2.3603 -0.0782
C 3.4980 -0.6792 -4.0618
S -4.7200 1.5796 0.5535
H -2.5443 1.9682 2.5511
C -3.4646 2.8557 0.8288
H 0.5691 1.1713 0.9792
H -0.9722 0.0758 4.7980
C -1.5524 1.2337 0.7760

Vibrational wavenumbers, cm⁻¹: 20, 32, 42, 67, 72, 98, 119, 134, 162, 185, 206, 214, 230, 234, 241, 277, 282, 288, 292, 302, 326, 340, 358, 400, 410, 443, 451, 482, 531, 545, 562, 578, 595, 623, 651, 668, 690, 695, 745, 762, 806, 822, 836, 858, 875, 878, 897, 905, 918, 928, 930, 941, 952, 960, 972, 982, 997, 1011, 1033, 1038, 1046, 1058, 1077, 1089, 1093, 1106, 1118, 1126, 1135, 1135, 1169, 1170, 1179, 1192, 1198, 1215, 1231, 1233, 1246, 1250, 1266, 1268, 1287, 1294, 1299, 1317, 1318, 1336, 1345, 1347, 1354, 1354, 1357, 1357, 1363, 1375, 1380, 1391, 1400, 1406, 1420, 1428, 1443, 1451, 1463, 1470, 1479, 1490, 1495, 1496, 1497, 1504, 1506, 1516, 1518, 1519, 1754, 3012, 3022, 3027, 3034, 3036, 3037, 3039, 3040, 3044, 3046, 3048, 3050, 3052, 3057, 3066, 3069, 3074, 3092, 3093, 3094, 3101, 3105, 3106, 3107, 3112, 3113, 3123, 3127, 3133, 3678
Zero-point energy: 1202 kJ/mol
Entropy at 298.15 K (vibrations below 60 cm^-1 counted as 60): 618.4 J/(mol K)
Rotational constants (GHz): 0.472, 0.164, 0.140